**Calculated tautomeric equilibria (gas phase, 298.15 K, from a machine-learned potential, ±1.7 kJ/mol)**

tautomer A: tautomer B | ΔH (A to B) (kJ/mol) | ΔG (A to B) (kJ/mol)
- NC1=C(c2ccco2)C1: NC1=CC1c1ccco1 | 12 | 13
- N=C1CC1c1ccco1: NC1=CC1c1ccco1 | 47 | 46